# Electron affinities of radicals, computed (isolated molecules, 298.15 K, ±0.02 eV)

radical	anion	electron affinity (eV)
C=CC[N]C(=O)OCBr	C=CC[N-]C(=O)OCBr	3.263
C=CC[N]C(=O)OCC#N	C=CC[N-]C(=O)OCC#N	3.277
C=CCNC(=O)O[CH]C#N	C=CCNC(=O)O[CH-]C#N	1.578
C=CC[N]C(=O)OCC(=O)O	C=CC[N-]C(=O)OCC(=O)O	3.558
C=CCNC(=O)O[CH]C(=O)O	C=CCNC(=O)O[CH-]C(=O)O	1.828
C=CCNC(=O)OCC([O])=O	C=CCNC(=O)OCC(=O)[O-]	3.911
C=CC[N]C(=O)OCC1CC1	C=CC[N-]C(=O)OCC1CC1	2.762